Vibrations of N#CC1=CC1, C4H3N (calculated, isolated molecules, harmonic)

Frequencies (harmonic, cm-1): 195, 196, 473, 526, 639, 752, 943, 1018, 1022, 1082, 1101, 1172, 1526, 1784, 2277, 3093, 3177, 3297
Zero-point energy: 1.505 eV
Entropy at 298.15 K (vibrations below 60 cm^-1 counted as 60): 292.8 J/(mol K)
Rotational constants (GHz): 23.875, 3.311, 2.966